# Bonds broken and formed, computed (gas phase, 298.15 K, bond dissociation enthalpies in kcal/mol, ±0.5 kcal/mol)

Oc1cc(S)on1 + chloromethane, CCl -> methanethiol, CS + Oc1cc(Cl)on1: ΔH 2.8 kcal/mol
  broken: S-C in Oc1cc(S)on1 93.1, C-Cl in chloromethane, CCl 83.6
  formed: S-C in methanethiol, CS 74.4, C-Cl in Oc1cc(Cl)on1 99.5

Sc1cc(Br)no1 + methane, C -> Cc1cc(Br)no1 + hydrogen sulfide, S: ΔH -6.1 kcal/mol
  broken: C-S in Sc1cc(Br)no1 93.2, C-H in methane, C 104.7
  formed: C-C in Cc1cc(Br)no1 113.1, S-H in hydrogen sulfide, S 90.9